# Computed electron affinities of radicals (isolated molecules, 298.15 K, ±0.5 kcal/mol)

radical,anion,electron affinity (kcal/mol)
CN(C)C=CC=C[NH],CN(C)C=CC=C[NH-],22.6
[NH]CC#CCC=O,[NH-]CC#CCC=O,27.0
COC(=O)c1ccc(C[NH])o1,COC(=O)c1ccc(C[NH-])o1,29.6
[CH2]C(=O)NCC(C)(C)CN,[CH2-]C(=O)NCC(C)(C)CN,40.7
C=CCC=C[C](C=O)C1CC1,C=CCC=C[C-](C=O)C1CC1,45.6
NCC#C[CH]C=O,NCC#C[CH-]C=O,50.0
COC[C]1C=CC=CC1=O,COC[c-]1ccccc1=O,55.0
[CH2]S(=O)(=O)CPc1cccs1,[CH2-]S(=O)(=O)CPc1cccs1,56.3
CS(=O)(=O)[CH]Pc1cccs1,CS(=O)(=O)[CH-]Pc1cccs1,62.7
[CH2]S(=O)(=O)c1ccc2ccc(C(N)=O)nc2c1,[CH2-]S(=O)(=O)c1ccc2ccc(C(N)=O)nc2c1,62.7
CC(=O)[N]CC(C)(C)CN,CC(=O)[N-]CC(C)(C)CN,66.8
[C]#CCCCCC(=C)C,[C-]#CCCCCC(=C)C,69.2
CN(C)CNS(=O)(=O)[CH]C#N,CN(C)CNS(=O)(=O)[CH-]C#N,70.2
CN(C)c1csc(N(C)B([O])OCCC(F)F)c1,CN(C)c1csc(N(C)B([O-])OCCC(F)F)c1,71.2
C=Cc1ccc2c(c1)[N]C=C2C(F)(F)F,C=Cc1ccc2c(C(F)(F)F)c[n-]c2c1,73.0
CS(=O)(=O)c1ccc2ccc(C([NH])=O)nc2c1,CS(=O)(=O)c1ccc2ccc(C([NH-])=O)nc2c1,77.3
CN(C)C[N]S(=O)(=O)CC#N,CN(C)C[N-]S(=O)(=O)CC#N,84.5